Effects of one substituent, calculated (isolated molecules, 298.15 K, ±2 kJ/mol)

**Bond dissociation enthalpy**

substituent: molecule; product; bond dissociation enthalpy (kJ/mol)
- dimethylamino: CN(C)c1cccc(NC(=O)CC#N)c1; CN(C)c1cccc(NC(=O)[CH]C#N)c1 + [H]; 380.4
- aminomethyl: N#CCC(=O)Nc1cccc(CN)c1; N#C[CH]C(=O)Nc1cccc(CN)c1 + [H]; 380.8
- tert-butyl: CC(C)(C)c1cccc(NC(=O)CC#N)c1; CC(C)(C)c1cccc(NC(=O)[CH]C#N)c1 + [H]; 380.8
- cyclopropyl: N#CCC(=O)Nc1cccc(C2CC2)c1; N#C[CH]C(=O)Nc1cccc(C2CC2)c1 + [H]; 380.8
- amino: N#CCC(=O)Nc1cccc(N)c1; N#C[CH]C(=O)Nc1cccc(N)c1 + [H]; 380.9
- methoxy: COc1cccc(NC(=O)CC#N)c1; COc1cccc(NC(=O)[CH]C#N)c1 + [H]; 380.9
- methylthio: CSc1cccc(NC(=O)CC#N)c1; CSc1cccc(NC(=O)[CH]C#N)c1 + [H]; 380.9
- ethyl: CCc1cccc(NC(=O)CC#N)c1; CCc1cccc(NC(=O)[CH]C#N)c1 + [H]; 381.0
- acetamido: CC(=O)Nc1cccc(NC(=O)CC#N)c1; CC(=O)Nc1cccc(NC(=O)[CH]C#N)c1 + [H]; 381.0
- phenyl: N#CCC(=O)Nc1cccc(-c2ccccc2)c1; N#C[CH]C(=O)Nc1cccc(-c2ccccc2)c1 + [H]; 381.0
- methyl: Cc1cccc(NC(=O)CC#N)c1; Cc1cccc(NC(=O)[CH]C#N)c1 + [H]; 381.1
- methoxycarbonyl: COC(=O)c1cccc(NC(=O)CC#N)c1; COC(=O)c1cccc(NC(=O)[CH]C#N)c1 + [H]; 381.2
- hydroxy: N#CCC(=O)Nc1cccc(O)c1; N#C[CH]C(=O)Nc1cccc(O)c1 + [H]; 381.2
- vinyl: C=Cc1cccc(NC(=O)CC#N)c1; C=Cc1cccc(NC(=O)[CH]C#N)c1 + [H]; 381.2
- hydroxymethyl: N#CCC(=O)Nc1cccc(CO)c1; N#C[CH]C(=O)Nc1cccc(CO)c1 + [H]; 381.2
- formyl: N#CCC(=O)Nc1cccc(C=O)c1; N#C[CH]C(=O)Nc1cccc(C=O)c1 + [H]; 381.3
- ethynyl: C#Cc1cccc(NC(=O)CC#N)c1; C#Cc1cccc(NC(=O)[CH]C#N)c1 + [H]; 381.3
- carboxy: N#CCC(=O)Nc1cccc(C(=O)O)c1; N#C[CH]C(=O)Nc1cccc(C(=O)O)c1 + [H]; 381.3
- H: N#CCC(=O)Nc1ccccc1; N#C[CH]C(=O)Nc1ccccc1 + [H]; 381.3
- mercapto: N#CCC(=O)Nc1cccc(S)c1; N#C[CH]C(=O)Nc1cccc(S)c1 + [H]; 381.4
- acetyl: CC(=O)c1cccc(NC(=O)CC#N)c1; CC(=O)c1cccc(NC(=O)[CH]C#N)c1 + [H]; 381.4
- acetoxy: CC(=O)Oc1cccc(NC(=O)CC#N)c1; CC(=O)Oc1cccc(NC(=O)[CH]C#N)c1 + [H]; 381.4
- carbamoyl: N#CCC(=O)Nc1cccc(C(N)=O)c1; N#C[CH]C(=O)Nc1cccc(C(N)=O)c1 + [H]; 381.5
- methylsulfonyl: CS(=O)(=O)c1cccc(NC(=O)CC#N)c1; CS(=O)(=O)c1cccc(NC(=O)[CH]C#N)c1 + [H]; 381.6
- chloro: N#CCC(=O)Nc1cccc(Cl)c1; N#C[CH]C(=O)Nc1cccc(Cl)c1 + [H]; 381.7
- trifluoromethyl: N#CCC(=O)Nc1cccc(C(F)(F)F)c1; N#C[CH]C(=O)Nc1cccc(C(F)(F)F)c1 + [H]; 381.7
- fluoro: N#CCC(=O)Nc1cccc(F)c1; N#C[CH]C(=O)Nc1cccc(F)c1 + [H]; 381.7
- nitro: N#CCC(=O)Nc1cccc([N+](=O)[O-])c1; N#C[CH]C(=O)Nc1cccc([N+](=O)[O-])c1 + [H]; 381.8
- bromo: N#CCC(=O)Nc1cccc(Br)c1; N#C[CH]C(=O)Nc1cccc(Br)c1 + [H]; 381.9
- isopropyl: CC(C)c1cccc(NC(=O)CC#N)c1; CC(C)c1cccc(NC(=O)[CH]C#N)c1 + [H]; 382.0
- cyano: N#CCC(=O)Nc1cccc(C#N)c1; N#C[CH]C(=O)Nc1cccc(C#N)c1 + [H]; 382.2

- aminomethyl: NCc1ccc(-c2ccc(F)cc2)o1; NCc1[c]cc(-c2ccc(F)cc2)o1 + [H]; 501.7
- H: Fc1ccc(-c2ccco2)cc1 (2-(4-fluorophenyl)furan); Fc1ccc(-c2c[c]co2)cc1 + [H]; 502.2
- vinyl: C=Cc1ccc(-c2ccc(F)cc2)o1; C=Cc1[c]cc(-c2ccc(F)cc2)o1 + [H]; 502.3
- methylthio: CSc1ccc(-c2ccc(F)cc2)o1; CSc1[c]cc(-c2ccc(F)cc2)o1 + [H]; 503.1
- ethynyl: C#Cc1ccc(-c2ccc(F)cc2)o1; C#Cc1[c]cc(-c2ccc(F)cc2)o1 + [H]; 504.3
- trifluoromethoxy: Fc1ccc(-c2ccc(OC(F)(F)F)o2)cc1; Fc1ccc(-c2c[c]c(OC(F)(F)F)o2)cc1 + [H]; 510.2
- nitro: O=[N+]([O-])c1ccc(-c2ccc(F)cc2)o1; O=[N+]([O-])c1[c]cc(-c2ccc(F)cc2)o1 + [H]; 511.0

**Deprotonation enthalpy**

substituent: molecule; product; deprotonation enthalpy (kJ/mol)
- carboxy: O=C(O)CNC(=O)OCC(=O)O; O=C(O)C[N-]C(=O)OCC(=O)O; 1366.7
- nitro: O=C(O)COC(=O)NC[N+](=O)[O-]; O=C(O)COC(=O)[N-]C[N+](=O)[O-]; 1372.5
- trifluoromethyl: O=C(O)COC(=O)NCC(F)(F)F; O=C(O)COC(=O)[N-]CC(F)(F)F; 1386.1
- bromo: O=C(O)COC(=O)NCBr; O=C(O)COC(=O)[N-]CBr; 1386.6
- carbamoyl: NC(=O)CNC(=O)OCC(=O)O; NC(=O)C[N-]C(=O)OCC(=O)O; 1390.0
- methylsulfonyl: CS(=O)(=O)CNC(=O)OCC(=O)O; CS(=O)(=O)C[N-]C(=O)OCC(=O)O; 1393.0
- cyano: N#CCNC(=O)OCC(=O)O; N#CC[N-]C(=O)OCC(=O)O; 1395.7
- chloro: O=C(O)COC(=O)NCCl; O=C(O)COC(=O)[N-]CCl; 1396.5
- fluoro: O=C(O)COC(=O)NCF; O=C(O)COC(=O)[N-]CF; 1403.0
- ethynyl: C#CCNC(=O)OCC(=O)O; C#CC[N-]C(=O)OCC(=O)O; 1407.0
- hydroxymethyl: O=C(O)COC(=O)NCCO; O=C(O)COC(=O)[N-]CCO; 1409.9
- hydroxy: O=C(O)COC(=O)NCO; O=C(O)COC(=O)[N-]CO; 1411.6
- formyl: O=CCNC(=O)OCC(=O)O; O=CC[N-]C(=O)OCC(=O)O; 1413.0
- phenyl: O=C(O)COC(=O)NCc1ccccc1; O=C(O)COC(=O)[N-]Cc1ccccc1; 1416.8
- aminomethyl: NCCNC(=O)OCC(=O)O; NCC[N-]C(=O)OCC(=O)O; 1416.8
- benzyl: O=C(O)COC(=O)NCCc1ccccc1; O=C(O)COC(=O)[N-]CCc1ccccc1; 1417.0
- methoxycarbonyl: COC(=O)CNC(=O)OCC(=O)O; COC(=O)C[N-]C(=O)OCC(=O)O; 1419.3
- amino: NCNC(=O)OCC(=O)O; NC[N-]C(=O)OCC(=O)O; 1419.9
- dimethylamino: CN(C)CNC(=O)OCC(=O)O; CN(C)C[N-]C(=O)OCC(=O)O; 1422.7
- vinyl: C=CCNC(=O)OCC(=O)O; C=CC[N-]C(=O)OCC(=O)O; 1423.9
- tert-butyl: CC(C)(C)CNC(=O)OCC(=O)O; CC(C)(C)C[N-]C(=O)OCC(=O)O; 1423.9
- acetyl: CC(=O)CNC(=O)OCC(=O)O; CC(=O)C[N-]C(=O)OCC(=O)O; 1424.9
- cyclopropyl: O=C(O)COC(=O)NCC1CC1; O=C(O)COC(=O)[N-]CC1CC1; 1425.9
- ethyl: CCCNC(=O)OCC(=O)O; CCC[N-]C(=O)OCC(=O)O; 1426.4
- H: CNC(=O)OCC(=O)O; C[N-]C(=O)OCC(=O)O; 1427.1
- methoxy: COCNC(=O)OCC(=O)O; COC[N-]C(=O)OCC(=O)O; 1427.2
- acetoxy: CC(=O)OCNC(=O)OCC(=O)O; CC(=O)OC[N-]C(=O)OCC(=O)O; 1428.2
- isopropyl: CC(C)CNC(=O)OCC(=O)O; CC(C)C[N-]C(=O)OCC(=O)O; 1432.1
- methyl: CCNC(=O)OCC(=O)O; CC[N-]C(=O)OCC(=O)O; 1434.1
- methylthio: CSCNC(=O)OCC(=O)O; CSC[N-]C(=O)OCC(=O)O; 1450.4
- acetamido: CC(=O)NCNC(=O)OCC(=O)O; CC(=O)NC[N-]C(=O)OCC(=O)O; 1454.2
- mercapto: O=C(O)COC(=O)NCS; O=C(O)COC(=O)[N-]CS; 1456.0